# Electron affinities of radicals, calculated (isolated molecules, 298.15 K, machine-learned potential, ±0.02 eV)

| radical | anion | electron affinity (eV) |
| --- | --- | --- |
| O=C1C=C(c2ccco2)[N]C(=O)N1 | O=c1cc(-c2ccco2)[n-]c(=O)[nH]1 | 3.552 |
| O=C1C=C(c2ccco2)NC(=O)[N]1 | O=c1cc(-c2ccco2)[nH]c(=O)[n-]1 | 3.906 |